## Bond dissociation enthalpies, computed (gas phase, 298.15 K, from a machine-learned potential, ±2 kJ/mol)

### CC(=O)NCNC(=O)C(F)CN

bond	radicals formed	bond dissociation enthalpy (kJ/mol)
C-C	CC(=O)NCNC(=O)[CH]F + [CH2]N	341.2
C-N	[CH2]C(F)C(=O)NCNC(C)=O + amino radical, [NH2]	369.4
C-C	methyl radical, [CH3] + NCC(F)C(=O)NCN[C]=O	375.8
C-C	CC(=O)NCN[C]=O + NC[CH]F	379.0
C-H	CC(=O)NCNC(=O)C(F)[CH]N + hydrogen atom, [H]	387.5
C-H	CC(=O)N[CH]NC(=O)C(F)CN + hydrogen atom, [H]	391.9
C-N	CC([NH])=O + [CH2]NC(=O)C(F)CN	392.5
C-H	CC(=O)NCNC(=O)[C](F)CN + hydrogen atom, [H]	395.3
C-N	[CH2]NC(C)=O + [NH]C(=O)C(F)CN	408.4
C-H	[CH2]C(=O)NCNC(=O)C(F)CN + hydrogen atom, [H]	411.8
C-N	acetyl radical, C[C]=O + [NH]CNC(=O)C(F)CN	416.3
N-H	CC(=O)NCNC(=O)C(F)C[NH] + hydrogen atom, [H]	424.9
C-N	CC(=O)NC[NH] + NCC(F)[C]=O	432.3
C-F	CC(=O)NCNC(=O)[CH]CN + fluorine atom, [F]	458.0
N-H	CC(=O)[N]CNC(=O)C(F)CN + hydrogen atom, [H]	458.5
N-H	CC(=O)NC[N]C(=O)C(F)CN + hydrogen atom, [H]	472.2

### CN(C)C1CCC(Cl)CC1

bond	radicals formed	bond dissociation enthalpy (kJ/mol)
C-N	methyl radical, [CH3] + C[N]C1CCC(Cl)CC1	321.5
C-N	C[N]C + ClC1CC[CH]CC1	325.6
C-Cl	CN(C)C1CC[CH]CC1 + chlorine atom, [Cl]	362.4
C-H	[CH2]N(C)C1CCC(Cl)CC1 + hydrogen atom, [H]	384.1
C-H	CN(C)[C]1CCC(Cl)CC1 + hydrogen atom, [H]	385.5
C-H	CN(C)C1CC[C](Cl)CC1 + hydrogen atom, [H]	403.4
C-H	CN(C)C1C[CH]C(Cl)CC1 + hydrogen atom, [H]	411.2
C-H	CN(C)C1[CH]CC(Cl)CC1 + hydrogen atom, [H]	415.6

### CS(=O)(=O)c1ccc2ccc(N)nc2c1

bond	radicals formed	bond dissociation enthalpy (kJ/mol)
C-S	methyl radical, [CH3] + Nc1ccc2ccc([S](=O)=O)cc2n1	299.8
C-S	C[S](=O)=O + Nc1ccc2cc[c]cc2n1	346.9
N-H	CS(=O)(=O)c1ccc2ccc([NH])nc2c1 + hydrogen atom, [H]	406.3
C-H	[CH2]S(=O)(=O)c1ccc2ccc(N)nc2c1 + hydrogen atom, [H]	436.2
C-N	CS(=O)(=O)c1ccc2cc[c]nc2c1 + amino radical, [NH2]	444.6
C-H	CS(=O)(=O)c1ccc2c[c]c(N)nc2c1 + hydrogen atom, [H]	471.9
C-H	CS(=O)(=O)c1ccc2[c]cc(N)nc2c1 + hydrogen atom, [H]	472.4
C-H	CS(=O)(=O)c1c[c]c2ccc(N)nc2c1 + hydrogen atom, [H]	472.6
C-H	CS(=O)(=O)c1[c]cc2ccc(N)nc2c1 + hydrogen atom, [H]	481.0
C-H	CS(=O)(=O)c1[c]c2nc(N)ccc2cc1 + hydrogen atom, [H]	486.6

### CP(C)CNc1c(C(=O)O)ccc(O)c1Cl

bond	radicals formed	bond dissociation enthalpy (kJ/mol)
C-P	C[P]C + [CH2]Nc1c(C(=O)O)ccc(O)c1Cl	267.3
C-N	[CH2]P(C)C + [NH]c1c(C(=O)O)ccc(O)c1Cl	272.3
C-P	methyl radical, [CH3] + C[P]CNc1c(C(=O)O)ccc(O)c1Cl	315.2
C-H	CP(C)[CH]Nc1c(C(=O)O)ccc(O)c1Cl + hydrogen atom, [H]	365.9
O-H	CP(C)CNc1c(C(=O)O)ccc([O])c1Cl + hydrogen atom, [H]	382.9
N-H	CP(C)C[N]c1c(C(=O)O)ccc(O)c1Cl + hydrogen atom, [H]	386.6
C-Cl	CP(C)CNc1[c]c(O)ccc1C(=O)O + chlorine atom, [Cl]	392.3
C-H	[CH2]P(C)CNc1c(C(=O)O)ccc(O)c1Cl + hydrogen atom, [H]	405.5
C-N	CP(C)C[NH] + O=C(O)c1[c]c(Cl)c(O)cc1	419.7
C-C	CP(C)CNc1[c]ccc(O)c1Cl + O=[C]O	444.5
C-O	CP(C)CNc1c([C]=O)ccc(O)c1Cl + hydroxyl radical, [OH]	452.6
O-H	CP(C)CNc1c(C([O])=O)ccc(O)c1Cl + hydrogen atom, [H]	458.8
C-H	CP(C)CNc1c(C(=O)O)[c]cc(O)c1Cl + hydrogen atom, [H]	473.1
C-O	CP(C)CNc1c(Cl)[c]ccc1C(=O)O + hydroxyl radical, [OH]	483.1
C-H	CP(C)CNc1c(C(=O)O)c[c]c(O)c1Cl + hydrogen atom, [H]	484.9

### C#CCNc1cccc(C(F)(F)F)c1

bond	radicals formed	bond dissociation enthalpy (kJ/mol)
C-N	C#C[CH2] + [NH]c1cccc(C(F)(F)F)c1	257.8
C-H	C#C[CH]Nc1cccc(C(F)(F)F)c1 + hydrogen atom, [H]	337.3
N-H	C#CC[N]c1cccc(C(F)(F)F)c1 + hydrogen atom, [H]	378.4
C-N	C#CC[NH] + FC(F)(F)c1c[c]ccc1	426.2
C-C	C#CCNc1c[c]ccc1 + F[C](F)F	463.8
C-H	C#CCNc1[c]ccc(C(F)(F)F)c1 + hydrogen atom, [H]	472.9
C-H	C#CCNc1c[c]cc(C(F)(F)F)c1 + hydrogen atom, [H]	473.2
C-H	C#CCNc1[c]c(C(F)(F)F)ccc1 + hydrogen atom, [H]	477.0
C-C	[C]#C + [CH2]Nc1cccc(C(F)(F)F)c1	478.7
C-H	C#CCNc1cc[c]c(C(F)(F)F)c1 + hydrogen atom, [H]	481.8
C-F	C#CCNc1cccc([C](F)F)c1 + fluorine atom, [F]	500.0
C-H	[C]#CCNc1cccc(C(F)(F)F)c1 + hydrogen atom, [H]	556.9